## Computed geometry (gas phase, Å, at the energy minimum)

28
C11H12N2O3
H -1.2924 -0.7239 -0.6826
C 2.4693 -2.0456 0.7406
C -2.0860 1.2599 -1.0124
O -4.2715 1.6191 -1.8219
C 1.1421 -1.4169 0.3168
C -3.4281 0.8070 -1.4972
C -0.5930 3.0724 -0.5060
C 0.1321 0.7896 -0.1952
C 3.2978 -1.2517 1.7277
H 4.3085 -1.4606 3.4751
N 1.1746 -0.0681 0.1915
H -2.6083 3.3179 -1.2420
O 3.5622 -0.0697 1.5614
H -4.7188 -0.8189 -1.9294
N 3.7520 -1.9439 2.7936
H -3.0024 -1.1538 -2.2584
H -3.5784 -1.1410 -0.6005
H 1.3521 2.5076 0.2101
H 3.0750 -2.1547 -0.1615
C -1.1099 0.3358 -0.6389
H 2.2337 -3.0413 1.1055
C 0.3855 2.1609 -0.1327
C -3.7034 -0.6727 -1.5764
H 3.4950 -2.8981 2.9516
C -1.8315 2.6287 -0.9460
O 0.1847 -2.1323 0.0831
H -0.3818 4.1307 -0.4518
H 2.0408 0.3636 0.4960

Structure: CC(=O)c1cccc(NC(=O)CC(N)=O)c1

40
C15H19ClN2O2S
H -1.2222 1.2303 -0.1291
H 1.1781 1.9425 1.4960
C 0.0839 -2.4161 1.3371
C 0.7742 -0.2499 -3.5245
N 1.4484 -1.0467 -4.3294
C -0.7596 1.2551 0.8663
O 0.6127 1.2111 -1.7109
C 1.1814 1.9416 -0.6036
H -1.1936 -4.1670 1.4784
H -3.3898 2.1215 1.0808
Cl -0.7186 0.0130 3.2700
H -1.4273 -3.2140 0.0141
C 0.7765 1.3040 0.7097
H 3.3302 -1.8141 -4.7473
H 0.8927 -2.9377 0.8194
H 4.4383 -0.5798 -2.8769
C 1.2697 -0.1495 0.8807
N 2.6958 0.3256 -2.2317
C 1.4064 0.4368 -2.4676
H 0.3167 -2.4143 2.4029
H 0.7701 2.9466 -0.6781
C -1.0573 -0.1173 1.4979
S -2.6343 -2.3757 1.9136
C -1.2263 -3.1519 1.0855
H 2.2614 1.9781 -0.7110
C -1.3204 2.4909 1.5563
H -0.3186 -1.0333 -0.2279
C 0.0048 -0.9931 0.8221
C 3.3771 -0.4833 -3.0615
C -2.7872 2.5208 1.8959
H 1.7521 -0.2742 1.8499
H 1.9858 -0.4368 0.1125
H -2.9599 1.9030 2.7778
H -2.6680 -0.6660 0.2200
C -2.4515 -0.6892 1.2915
H -0.2880 -0.1258 -3.6888
C 2.7678 -1.1639 -4.0936
O -0.6093 3.4452 1.7808
H -3.2121 -0.1096 1.8079
H -3.0802 3.5430 2.1149

Structure: CC(=O)[C@H]1[C@H](COc2cnccn2)C[C@H]2CCSC[C@@]21Cl

40
C15H19ClN2O2S
C 1.3122 -1.7341 0.2591
C 2.1802 2.0863 0.8747
C -0.1770 0.1815 -0.0865
C -0.9649 -1.1439 -0.2612
C -0.1328 -2.2072 0.4544
H -3.5769 2.2014 -2.6211
H -3.5423 5.5069 -0.1436
H -1.4309 -3.8994 0.2438
H 3.3144 -2.1784 0.9275
H -1.0521 -1.3884 -1.3205
H 1.1828 2.4739 0.6715
Cl 1.7759 -1.9326 -1.4725
C 1.1601 -0.2488 0.5892
H 0.6417 1.7856 -1.3157
O -1.2804 1.3255 -1.9137
H 0.3952 0.2501 -2.1724
S 2.2473 -4.2825 0.8339
C -1.8133 2.4407 -1.3936
H 0.9720 -0.2166 1.6710
H 2.0575 -2.2931 2.1736
C 0.4667 -4.5666 0.9954
C -1.8020 4.2525 -0.0504
C -0.3739 -3.6608 0.1005
N -1.1693 3.1480 -0.4876
C 2.2941 -2.4999 1.1262
H -0.1308 -3.8352 -0.9481
C -0.0010 0.9125 -1.4099
H -1.9730 -1.0806 0.1445
C 2.3581 0.6625 0.4026
H 0.1748 -4.4404 2.0403
H -0.7051 0.8578 0.5846
H 0.3268 -5.6150 0.7361
H 2.3299 2.0988 1.9564
N -3.6993 3.8911 -1.4353
O 3.4223 0.2586 -0.0083
H -1.2831 4.8449 0.6906
C -3.0858 2.8108 -1.8745
H -0.3081 -2.1021 1.5342
C -3.0470 4.6201 -0.5108
H 2.9369 2.7158 0.4158

Structure: CC(=O)[C@H]1[C@@H](COc2cnccn2)C[C@H]2CCSC[C@@]21Cl